Conformers of C=Cc1ccc2ccc(Cl)cc2c1, computed (gas phase, atoms numbered as in the SMILES, hydrogens last, ±0.4 kJ/mol)

| conformer | shape | energy above the lowest (kJ/mol) |
| --- | --- | --- |
| 1 | C1-C2-C3-C4 1° | 0.00 |
| 2 | C1-C2-C3-C4 180° | 3.61 |